## Conformers of CSC(=O)C(=O)Oc1ccccc1, computed (isolated molecules, atoms numbered as in the SMILES, hydrogens last, from a machine-learned potential, ±0.1 kcal/mol)

| conformer | shape | ΔE (kcal/mol) |
| --- | --- | --- |
| 1 | C1-S2-C3-O4 0°; S2-C3-C5-O6 -1°; C3-C5-O7-C8 -179°; C5-O7-C8-C9 -57° | 0.00 |
| 2 | C1-S2-C3-O4 0°; S2-C3-C5-O6 -4°; C3-C5-O7-C8 -180°; C5-O7-C8-C9 111° | 0.06 |
| 3 | C1-S2-C3-O4 5°; S2-C3-C5-O6 -41°; C3-C5-O7-C8 -26°; C5-O7-C8-C9 127° | 3.76 |